# Geometry, calculated (gas phase, Å, at the energy minimum)

## CO[C@@H]1CCN[C@H](OC)C1, C7H15NO2

Rotational constants (GHz): 2.003, 0.904, 0.688

25
C7H15NO2
H 2.3346 1.1902 1.1000
H -3.5948 -2.0669 -0.7560
C -2.5161 -1.9604 -0.6878
H 2.5312 2.1308 -2.5166
H -0.4653 -1.7087 0.7786
H 0.8547 1.5660 -2.5760
C 1.3446 0.0909 -0.2569
C 1.7025 1.7646 -1.9180
H 0.7484 1.1735 2.8469
H -0.5682 0.7752 -0.9705
H -2.1184 -1.7655 -1.6862
C -0.0979 -0.1622 -0.6719
H 1.4211 2.5178 -1.1827
O -2.2619 -0.8981 0.2029
C -0.8887 -0.7312 0.5008
H -1.2768 1.1469 1.4302
C 0.6706 0.4607 2.0279
H 1.8082 -0.8713 0.0051
O 2.1621 0.5775 -1.2920
N 1.3650 1.0129 0.8670
H 1.1268 -0.4824 2.3666
H -0.0975 -0.8430 -1.5236
H -2.0866 -2.8958 -0.3151
H -1.3093 -0.2275 2.5403
C -0.7882 0.2060 1.6870

## CC(=O)c1oc(S(=O)(=O)NC(F)F)nc1S(=O)(=O)N/C=N/O, C7H8F2N4O7S2

Rotational constants (GHz): 0.336, 0.154, 0.135

30
C7H8F2N4O7S2
N 0.0222 -0.4279 1.1347
H -2.2586 -0.2637 3.1910
C 1.1744 -0.5918 -2.3842
F -0.7671 -0.9743 4.3256
F -2.8331 -1.5103 4.6367
C -0.7259 -1.2797 0.5168
S -2.1356 -2.1191 1.1952
O 3.4157 0.4781 0.3144
H 1.1310 -1.4281 -4.3262
H -1.2327 -3.0352 3.0424
O -2.1248 -3.4251 0.6485
C 1.0015 3.1969 -0.5958
C 0.8974 0.0011 0.1575
N 2.0677 2.2920 -0.6338
O 2.0438 0.2153 -2.6432
O -3.2188 -1.2151 1.0543
N 0.4612 3.5362 -1.6961
N -1.7886 -2.2409 2.7613
H 0.7153 3.5845 0.3737
O -0.4484 -1.4661 -0.7821
S 2.1909 1.1577 0.5287
C 0.6097 -0.6300 -1.0199
O -0.5201 4.5077 -1.4633
H 0.7716 -2.5873 -3.0171
C 0.6258 -1.5691 -3.3771
H -0.8367 4.6985 -2.3487
C -1.9351 -1.1712 3.6906
H -0.4473 -1.4201 -3.4926
O 1.8396 1.7625 1.7613
H 2.3050 1.9247 -1.5529

## C[S@@](=O)c1cccc(/C=C\c2ccc(N)cc2)c1, C15H15NOS

Rotational constants (GHz): 0.514, 0.296, 0.211

33
C15H15NOS
H 1.9278 1.0493 -2.1044
C 1.3487 1.8517 -1.6513
H 3.0901 1.9774 3.5208
H 0.7014 1.9202 3.8606
H -1.3111 -2.5070 -3.9570
C -1.3026 0.0564 -1.0687
C 0.6816 1.1225 3.1290
C -1.8315 -1.2891 1.6743
C -0.5642 -0.5838 1.9324
H 2.6991 -0.5264 0.9690
C -1.2960 -1.7888 -3.1494
C 1.7994 -0.2459 1.5024
C -0.7752 -0.5162 -3.3642
O 0.2347 2.1206 -4.0241
C -2.3376 -1.6159 0.4741
H -0.3810 -0.2055 -4.3220
H -1.3907 0.7030 3.4377
H 3.8648 1.0192 2.4042
C -0.7851 0.3892 -2.3123
H -2.2071 -3.1304 -1.7454
N 3.0219 1.5223 2.6260
H -1.3278 0.7890 -0.2712
C -1.8032 -2.1390 -1.9034
C -1.7950 -1.2298 -0.8403
H 0.5981 -1.7219 0.5324
H 1.1076 1.6227 -0.6139
H -2.3997 -1.5823 2.5502
C 1.8478 0.7934 2.4359
H 1.8819 2.7971 -1.7191
S -0.1682 2.0457 -2.6004
H -3.2429 -2.2119 0.4543
C 0.6132 -0.9193 1.2574
C -0.4989 0.4335 2.8864